Computed enthalpies of isomers (isolated molecules, 298.15 K, machine-learned potential, ±0.2 kcal/mol):

C15H23ClN4Si:

{"isomer": "C[Si](C)(C)/C(=C(\\C#N)c1ncn[nH]1)[C@H]1CCC[C@@H](Cl)CC1", "enthalpy_above_the_lowest_of_these_kcal_per_mol": 0.0}
{"isomer": "C[Si](C)(C)/C(=C(\\C#N)c1ncn[nH]1)[C@H]1CCC[C@H](Cl)CC1", "enthalpy_above_the_lowest_of_these_kcal_per_mol": 0.2}
{"isomer": "C[Si](C)(C)/C(=C(/C#N)c1ncn[nH]1)[C@H]1CCC[C@H](Cl)CC1", "enthalpy_above_the_lowest_of_these_kcal_per_mol": 0.9}
{"isomer": "C[Si](C)(C)/C(=C(/C#N)c1ncn[nH]1)[C@H]1CCC[C@@H](Cl)CC1", "enthalpy_above_the_lowest_of_these_kcal_per_mol": 1.5}

C8H12O2:

{"isomer": "C=CCCC(=O)/C=C(/C)O", "enthalpy_above_the_lowest_of_these_kcal_per_mol": 0.0}
{"isomer": "C=CCCC(=O)/C=C(\\C)O", "enthalpy_above_the_lowest_of_these_kcal_per_mol": 10.3}

C11H15NO:

{"isomer": "N[C@H]1C[C@H](Cc2ccccc2)CO1", "enthalpy_above_the_lowest_of_these_kcal_per_mol": 0.0}
{"isomer": "N[C@H]1C[C@@H](Cc2ccccc2)CO1", "enthalpy_above_the_lowest_of_these_kcal_per_mol": 0.2}